Geometry (computed, isolated molecules, Å, at the energy minimum)

CC(=O)N/C=C(\C)C1CC1, C8H13NO:

Rotational constants (GHz): 2.735, 0.636, 0.541

23
CC(=O)N/C=C(\C)C1CC1 C8H13NO
C -1.79 1.95 1.25
H -2.48 3.29 -0.40
C -0.75 0.04 -1.96
H -0.68 2.98 -0.37
H -0.15 -0.83 -2.25
H 2.97 -2.69 -0.61
H -1.75 -0.11 -2.38
H -0.33 0.92 -2.45
H -0.10 -0.19 1.47
C -1.91 1.16 -0.02
C -0.00 -0.33 0.40
H 1.27 -1.35 -0.90
O 1.73 -1.53 2.20
H -2.91 0.85 -0.30
N 1.07 -1.17 0.07
C 1.89 -1.71 1.01
H 3.02 -3.51 0.96
H -2.70 2.10 1.82
C 3.03 -2.55 0.47
H 3.97 -2.05 0.72
C -0.83 0.24 -0.48
H -0.90 1.84 1.83
C -1.67 2.65 -0.08

CC(=O)N/C=C(/C1CC1)P(C)C, C9H16NOP:

Rotational constants (GHz): 1.067, 0.491, 0.378

28
CC(=O)N/C=C(/C1CC1)P(C)C C9H16NOP
C 0.99 -0.67 2.66
C 0.17 -1.18 1.50
H 2.88 -1.06 0.66
C 0.01 -0.36 0.27
H 0.27 -2.25 1.33
N -1.28 1.27 -0.98
H 1.62 -1.36 3.19
H 1.97 -2.47 -2.19
C 2.83 -0.35 -0.16
H -1.09 0.09 2.83
C 1.23 -2.26 -1.43
C -0.50 -0.82 2.80
H -2.85 3.86 -2.13
H -1.52 2.95 -2.87
H -0.88 -1.62 3.41
C -1.05 0.44 0.12
C -2.47 2.87 -2.36
H -1.84 0.51 0.86
H 1.45 -2.86 -0.54
H -0.59 1.26 -1.72
P 1.24 -0.46 -1.08
H 0.25 -2.55 -1.82
C -2.38 2.07 -1.08
O -3.23 2.13 -0.21
H 1.37 0.34 2.58
H 2.95 0.66 0.24
H 3.64 -0.54 -0.86
H -3.18 2.37 -3.02

CC(=O)N/C=C(\C1CC1)[Si](C)(C)C, C10H19NOSi:

Rotational constants (GHz): 0.962, 0.414, 0.324

32
CC(=O)N/C=C(\C1CC1)[Si](C)(C)C C10H19NOSi
H -2.56 -1.77 2.72
O -0.60 0.70 -3.82
H -2.29 -3.34 0.21
H 1.11 -2.11 2.47
C 0.24 1.33 -3.20
Si -0.80 -1.54 1.00
H 1.12 -3.11 1.02
H -1.19 -2.85 -1.08
H -1.41 -0.53 3.20
C -1.95 -0.94 2.35
H -2.63 -0.17 1.97
H -0.11 1.24 2.59
C 0.48 -2.67 1.78
H 1.67 1.26 2.95
C 1.12 2.13 0.99
N 0.50 1.10 -1.88
C 1.08 2.41 -3.84
H -2.59 -1.86 -0.69
H 0.00 -3.47 2.33
H -0.90 -0.40 -1.71
C -0.16 0.13 -1.13
H 1.20 1.65 -1.41
H 2.16 0.20 0.79
H 1.61 3.02 -3.12
H 0.26 2.63 0.57
C -1.81 -2.48 -0.26
H 0.43 3.04 -4.45
C 0.09 -0.13 0.16
C 1.16 0.62 0.88
H 2.05 2.68 0.92
H 1.80 1.94 -4.50
C 0.90 1.29 2.21

CC(=O)N/C=C(/C1CCC1)C1CC1, C11H17NO:

Rotational constants (GHz): 1.085, 0.480, 0.351

30
CC(=O)N/C=C(/C1CCC1)C1CC1 C11H17NO
C -0.77 -0.02 -1.64
H -3.27 -1.50 -2.75
H 3.07 -0.50 -2.02
C 2.38 0.13 -1.48
H 0.00 0.41 5.24
C 2.60 0.31 -0.00
H -0.32 0.65 -2.38
C 1.44 -0.52 -0.50
H 2.38 1.28 0.41
H -2.66 1.22 -1.80
H -1.50 0.74 0.88
H 0.97 1.70 4.53
C -1.04 -1.38 -2.34
C -2.42 -0.83 -2.76
H 3.44 -0.20 0.45
O -1.50 1.13 3.25
C -0.49 0.37 0.78
H 1.40 0.01 4.22
H -2.36 -0.35 -3.74
N 0.21 0.35 1.99
H 2.02 0.99 -2.02
H 1.16 0.03 1.98
C 0.04 -0.01 -0.39
C -0.35 0.75 3.17
H -2.74 -0.18 -0.71
C 0.57 0.70 4.36
H -1.15 -2.17 -1.59
C -2.30 0.21 -1.62
H -0.35 -1.71 -3.11
H 1.55 -1.59 -0.41